Enthalpies of homolysis (calculated, isolated molecules, 298.15 K, from a machine-learned potential, ±0.6 kcal/mol):

CC(=O)NCC(=O)c1cccc(N(C)C)c1:

bond	radicals formed	enthalpy of homolysis (kcal/mol)
C-H	CC(=O)NCC(=O)c1[c]ccc(N(C)C)c1 + [H]	113.4
C-H	CC(=O)NCC(=O)c1c[c]cc(N(C)C)c1 + [H]	112.6
C-H	CC(=O)NCC(=O)c1cc[c]c(N(C)C)c1 + [H]	111.4
C-H	CC(=O)NCC(=O)c1[c]c(N(C)C)ccc1 + [H]	111.0
N-H	CC(=O)[N]CC(=O)c1cccc(N(C)C)c1 + [H]	109.1
C-C	CC(=O)NC[C]=O + CN(C)c1c[c]ccc1	101.6
C-H	[CH2]C(=O)NCC(=O)c1cccc(N(C)C)c1 + [H]	98.4
C-N	C[C]=O + CN(C)c1cccc(C(=O)C[NH])c1	97.7
C-N	CC(=O)NCC(=O)c1c[c]ccc1 + C[N]C	95.7
C-N	CC([NH])=O + [CH2]C(=O)c1cccc(N(C)C)c1	92.0
C-H	[CH2]N(C)c1cccc(C(=O)CNC(C)=O)c1 + [H]	90.3
C-C	[CH3] + CN(C)c1cccc(C(=O)CN[C]=O)c1	88.9
C-H	CC(=O)N[CH]C(=O)c1cccc(N(C)C)c1 + [H]	81.1
C-C	[CH2]NC(C)=O + CN(C)c1cccc([C]=O)c1	79.7
C-N	C[N]c1cccc(C(=O)CNC(C)=O)c1 + [CH3]	71.2

CCC(C)B(O)O:

bond	radicals formed	enthalpy of homolysis (kcal/mol)
B-O	CCC(C)[B]O + [OH]	150.5
O-H	CCC(C)B([O])O + [H]	113.6
C-H	[CH2]CC(C)B(O)O + [H]	99.8
C-H	[CH2]C(CC)B(O)O + [H]	99.6
C-B	C[CH]CC + O[B]O	98.6
C-H	C[CH]C(C)B(O)O + [H]	97.0
C-H	CC[C](C)B(O)O + [H]	90.1
C-C	[CH3] + [CH2]C(C)B(O)O	87.8
C-C	CC[CH]B(O)O + [CH3]	81.2
C-C	[CH2]C + C[CH]B(O)O	79.7

O=CC1CC(C(=O)O)C(=O)O1:

bond	radicals formed	enthalpy of homolysis (kcal/mol)
O-H	[O]C(=O)C1CC(C=O)OC1=O + [H]	112.3
C-O	O=[C]C1CC(C=O)OC1=O + [OH]	110.7
C-H	O=CC1[CH]C(C(=O)O)C(=O)O1 + [H]	100.0
C-H	O=[C]C1CC(C(=O)O)C(=O)O1 + [H]	90.3
C-H	O=CC1C[C](C(=O)O)C(=O)O1 + [H]	89.8
C-H	O=C[C]1CC(C(=O)O)C(=O)O1 + [H]	84.8
C-C	O=CC1C[CH]C(=O)O1 + O=[C]O	84.6
C-C	[CH]=O + O=C(O)C1C[CH]OC1=O	79.2

CCc1ncc(C(=O)OC)cn1:

bond	radicals formed	enthalpy of homolysis (kcal/mol)
C-C	CCc1nc[c]cn1 + CO[C]=O	108.6
C-H	CCc1n[c]c(C(=O)OC)cn1 + [H]	107.1
C-C	[CH2]C + COC(=O)c1cn[c]nc1	102.4
C-H	[CH2]Cc1ncc(C(=O)OC)cn1 + [H]	102.2
C-O	CCc1ncc([C]=O)cn1 + C[O]	101.3
C-H	[CH2]OC(=O)c1cnc(CC)nc1 + [H]	99.6
C-O	CCc1ncc(C([O])=O)cn1 + [CH3]	89.3
C-H	C[CH]c1ncc(C(=O)OC)cn1 + [H]	87.7
C-C	[CH3] + [CH2]c1ncc(C(=O)OC)cn1	80.0

CC(C)(C)CNc1cccc(Br)c1:

bond	radicals formed	enthalpy of homolysis (kcal/mol)
C-H	CC(C)(C)CNc1cc[c]c(Br)c1 + [H]	115.1
C-H	CC(C)(C)CNc1[c]c(Br)ccc1 + [H]	113.2
C-H	CC(C)(C)CNc1[c]ccc(Br)c1 + [H]	112.9
C-H	CC(C)(C)CNc1c[c]cc(Br)c1 + [H]	112.4
C-H	[CH2]C(C)(C)CNc1cccc(Br)c1 + [H]	101.2
C-N	CC(C)(C)C[NH] + Brc1c[c]ccc1	100.1
C-H	CC(C)(C)[CH]Nc1cccc(Br)c1 + [H]	91.5
N-H	CC(C)(C)C[N]c1cccc(Br)c1 + [H]	87.7
C-C	[CH3] + C[C](C)CNc1cccc(Br)c1	86.8
C-Br	CC(C)(C)CNc1c[c]ccc1 + [Br]	82.4
C-C	C[C](C)C + [CH2]Nc1cccc(Br)c1	78.3
C-N	[CH2]C(C)(C)C + [NH]c1cccc(Br)c1	74.7

COC1CC(C(C)C)CCC1(Cl)B(O)OCO:

bond	radicals formed	enthalpy of homolysis (kcal/mol)
B-O	COC1CC(C(C)C)CCC1(Cl)[B]OCO + [OH]	153.8
B-O	COC1CC(C(C)C)CCC1(Cl)[B]O + [O]CO	140.6
O-H	COC1CC(C(C)C)CCC1(Cl)B([O])OCO + [H]	120.4
O-H	COC1CC(C(C)C)CCC1(Cl)B(O)OC[O] + [H]	109.4
C-H	[CH2]C(C)C1CCC(Cl)(B(O)OCO)C(OC)C1 + [H]	106.4
C-O	[CH2]OB(O)C1(Cl)CCC(C(C)C)CC1OC + [OH]	106.3
C-B	COC1CC(C(C)C)CC[C]1Cl + O[B]OCO	105.6
C-H	COC1CC(C(C)C)[CH]CC1(Cl)B(O)OCO + [H]	104.4
C-H	COC1[CH]C(C(C)C)CCC1(Cl)B(O)OCO + [H]	103.6
C-H	COC1C[C](C(C)C)CCC1(Cl)B(O)OCO + [H]	103.0
C-H	COC1CC(C(C)C)C[CH]C1(Cl)B(O)OCO + [H]	102.5
C-H	COC1CC([C](C)C)CCC1(Cl)B(O)OCO + [H]	102.1
C-H	[CH2]OC1CC(C(C)C)CCC1(Cl)B(O)OCO + [H]	101.5
C-H	COC1CC(C(C)C)CCC1(Cl)B(O)O[CH]O + [H]	100.7
C-H	CO[C]1CC(C(C)C)CCC1(Cl)B(O)OCO + [H]	100.4
C-O	COC1CC(C(C)C)CCC1(Cl)B([O])O + [CH2]O	99.9
C-C	C[CH]C1CCC(Cl)(B(O)OCO)C(OC)C1 + [CH3]	92.3
C-C	COC1C[CH]CCC1(Cl)B(O)OCO + C[CH]C	90.6
C-O	[CH3] + CC(C)C1CCC(Cl)(B(O)OCO)C([O])C1	89.0
C-O	C[O] + CC(C)C1C[CH]C(Cl)(B(O)OCO)CC1	88.5
C-Cl	COC1CC(C(C)C)CC[C]1B(O)OCO + [Cl]	84.1